Computed conformers (gas phase, atoms numbered as in the SMILES, hydrogens last, machine-learned potential, ±0.4 kJ/mol)

ClC[C@@H]1[C@H]2CCC[C@@H]12

conformer: shape, relative energy (kJ/mol)
- 1: Cl1-C2-C3-C4 151°, 0.00
- 2: Cl1-C2-C3-C4 37°, 5.91
- 3: Cl1-C2-C3-C4 152°, 14.19
- 4: Cl1-C2-C3-C4 37°, 19.33

19
ClC[C@@H]1[C@H]2CCC[C@@H]12 conformer 1, 0.00 kJ/mol
Cl -2.2461 1.7664 2.2526
C -1.0465 0.4304 2.1992
C -0.7010 0.0653 0.7953
C 0.6769 -0.4974 0.5528
C 0.8562 -1.3691 -0.6719
C 0.1606 -0.5962 -1.8044
C 0.3070 0.8866 -1.4267
C 0.3292 0.8956 0.0864
H -0.1723 0.7837 2.7406
H -1.4938 -0.3975 2.7416
H -1.5236 -0.3327 0.2146
H 1.3169 -0.6519 1.4105
H 1.9230 -1.4680 -0.8808
H 0.4498 -2.3729 -0.5474
H 0.5870 -0.8198 -2.7801
H -0.8936 -0.8671 -1.8482
H 1.2565 1.2785 -1.7957
H -0.4903 1.5004 -1.8454
H 0.7042 1.7659 0.6071

19
ClC[C@@H]1[C@H]2CCC[C@@H]12 conformer 2, 5.91 kJ/mol
Cl 2.8646 -1.1418 1.4497
C 1.1492 -1.0738 1.9545
C 0.2405 -0.4569 0.9277
C 0.4465 -0.6749 -0.5427
C -0.7786 -0.5817 -1.4278
C -1.5019 0.6937 -0.9643
C -0.3920 1.6222 -0.4441
C 0.6853 0.6885 0.0660
H 0.8610 -2.1006 2.1643
H 1.1349 -0.5044 2.8801
H -0.7850 -0.4360 1.2821
H 1.2841 -1.2849 -0.8472
H -0.4567 -0.4797 -2.4657
H -1.4204 -1.4612 -1.3674
H -2.1965 0.4561 -0.1590
H -2.0865 1.1512 -1.7600
H -0.7584 2.3115 0.3175
H 0.0162 2.2204 -1.2606
H 1.6937 1.0525 0.1968

19
ClC[C@@H]1[C@H]2CCC[C@@H]12 conformer 3, 14.19 kJ/mol
Cl 3.1836 0.9439 -1.6800
C 1.3988 1.0422 -1.8481
C 0.7085 0.1084 -0.9122
C -0.6715 0.4852 -0.4420
C -1.5863 -0.6493 -0.0015
C -1.1852 -0.9249 1.4566
C 0.3090 -0.5742 1.5402
C 0.5042 0.5307 0.5111
H 1.1279 2.0747 -1.6421
H 1.1804 0.8151 -2.8877
H 0.8955 -0.9450 -1.0875
H -1.1038 1.3977 -0.8280
H -1.4327 -1.5342 -0.6218
H -2.6356 -0.3724 -0.0879
H -1.7408 -0.2461 2.1054
H -1.4062 -1.9430 1.7757
H 0.5918 -0.2444 2.5381
H 0.9285 -1.4393 1.2969
H 0.9340 1.4749 0.8150

19
ClC[C@@H]1[C@H]2CCC[C@@H]12 conformer 4, 19.33 kJ/mol
Cl -2.4269 -2.2111 -0.9017
C -2.1883 -1.2417 0.5821
C -0.9531 -0.3850 0.5428
C -0.4855 0.2884 -0.7117
C 0.3201 1.5703 -0.5471
C 1.7587 1.0937 -0.2898
C 1.6163 -0.2541 0.4354
C 0.3193 -0.8440 -0.1023
H -3.0822 -0.6328 0.6893
H -2.1423 -1.9549 1.4011
H -0.8379 0.1891 1.4579
H -1.0528 0.1194 -1.6150
H 0.2548 2.1990 -1.4333
H -0.0509 2.1584 0.2950
H 2.2473 0.9236 -1.2505
H 2.3578 1.8169 0.2628
H 2.4634 -0.9095 0.2414
H 1.5596 -0.1098 1.5164
H 0.3226 -1.8159 -0.5727

CSc1cncc(C(=O)Oc2ccncc2O)c1

- 1: C1-S2-C3-C4 179°; C6-C7-C8-O9 179°; C7-C8-O10-C11 174°; C8-O10-C11-C12 -134°; C15-C16-O17-H27 141°; hydrogen bond O17-H···O9 1.81 Å, 0.00
- 2: C1-S2-C3-C4 0°; C6-C7-C8-O9 -180°; C7-C8-O10-C11 -174°; C8-O10-C11-C12 133°; C15-C16-O17-H27 -141°; hydrogen bond O17-H···O9 1.82 Å, 2.11
- 3: C1-S2-C3-C4 68°; C6-C7-C8-O9 1°; C7-C8-O10-C11 174°; C8-O10-C11-C12 -133°; C15-C16-O17-H27 141°; hydrogen bond O17-H···O9 1.82 Å, 7.28

CC(C)[C@@]1([C@@H](O)c2cc(C(F)(F)F)ccc2C=O)CCNCN1

- 1: C1-C2-C4-C5 46°; C2-C4-C5-O6 59°; C4-C5-O6-H32 -175°; C4-C5-C7-C8 -94°; C8-C9-C10-F11 171°, 0.00
- 2: C1-C2-C4-C5 78°; C2-C4-C5-O6 -175°; C4-C5-O6-H32 27°; C4-C5-C7-C8 105°; C8-C9-C10-F11 21°; C2 on C4 axial; C5 on C4 equatorial; hydrogen bond O6-H···N23 2.03 Å, 2.45
- 3: C1-C2-C4-C5 -68°; C2-C4-C5-O6 -169°; C4-C5-O6-H32 33°; C4-C5-C7-C8 -73°; C8-C9-C10-F11 140°; C2 on C4 axial; C5 on C4 axial; hydrogen bond O6-H···N23 1.99 Å, 4.05
- 4: C1-C2-C4-C5 -58°; C2-C4-C5-O6 168°; C4-C5-O6-H32 86°; C4-C5-C7-C8 109°; C8-C9-C10-F11 22°; hydrogen bond O6-H···O18 1.80 Å, 9.05
- 5: C1-C2-C4-C5 82°; C2-C4-C5-O6 161°; C4-C5-O6-H32 -178°; C4-C5-C7-C8 107°; C8-C9-C10-F11 162°; C2 on C4 axial; C5 on C4 equatorial, 9.41

CC(C)[C@@]1([C@H](O)c2cc(C(F)(F)F)ccc2C=O)CCNCN1

- 1: C1-C2-C4-C5 84°; C2-C4-C5-O6 -64°; C4-C5-O6-H32 -180°; C4-C5-C7-C8 -107°; C8-C9-C10-F11 -26°; C2 on C4 axial; C5 on C4 equatorial, 0.00
- 2: C1-C2-C4-C5 178°; C2-C4-C5-O6 -92°; C4-C5-O6-H32 -25°; C4-C5-C7-C8 94°; C8-C9-C10-F11 -44°; hydrogen bond O6-H···N23 1.85 Å, 9.64
- 3: C1-C2-C4-C5 -72°; C2-C4-C5-O6 -80°; C4-C5-O6-H32 -36°; C4-C5-C7-C8 84°; C8-C9-C10-F11 177°; hydrogen bond O6-H···N23 1.98 Å, 9.64
- 4: C1-C2-C4-C5 -46°; C2-C4-C5-O6 -57°; C4-C5-O6-H32 154°; C4-C5-C7-C8 24°; C8-C9-C10-F11 -36°; C2 on C4 axial; C5 on C4 equatorial; hydrogen bond O6-H···O18 2.01 Å, 15.93
- 5: C1-C2-C4-C5 -164°; C2-C4-C5-O6 -167°; C4-C5-O6-H32 -4°; C4-C5-C7-C8 87°; C8-C9-C10-F11 83°; hydrogen bond O6-H···N21 1.77 Å, 17.31

N#CCCC[C@@H](Cl)C1CC1

- 1: C2-C3-C4-C5 62°; C3-C4-C5-C6 179°; C4-C5-C6-Cl7 -65°; C5-C6-C8-C9 82°, 0.00
- 2: C2-C3-C4-C5 60°; C3-C4-C5-C6 175°; C4-C5-C6-Cl7 63°; C5-C6-C8-C9 87°, 0.24
- 3: C2-C3-C4-C5 179°; C3-C4-C5-C6 -178°; C4-C5-C6-Cl7 175°; C5-C6-C8-C9 93°, 2.67
- 4: C2-C3-C4-C5 178°; C3-C4-C5-C6 176°; C4-C5-C6-Cl7 -67°; C5-C6-C8-C9 84°, 3.06
- 5: C2-C3-C4-C5 61°; C3-C4-C5-C6 176°; C4-C5-C6-Cl7 63°; C5-C6-C8-C9 -156°, 4.25

Cc1ccc(OS(=O)(=O)O)cc1

- 1: C4-C5-O6-S7 -102°; C5-O6-S7-O8 177°; O6-S7-O10-H18 -100°, 0.00
- 2: C4-C5-O6-S7 -80°; C5-O6-S7-O8 43°; O6-S7-O10-H18 -85°, 1.03
- 3: C4-C5-O6-S7 177°; C5-O6-S7-O8 -66°; O6-S7-O10-H18 87°, 9.20